Bond strengths (computed, isolated molecules, 298.15 K, some bonds left out, ±1.9 kJ/mol)

C#CCNC(N)=O

bond	radicals formed	bond dissociation enthalpy (kJ/mol)
C-N	C#C[CH2] + [NH]C(N)=O	327.2
C-H	C#C[CH]NC(N)=O + hydrogen atom, [H]	344.5
C-N	C#CC[NH] + N[C]=O	393.8
C-N	C#CCN[C]=O + amino radical, [NH2]	405.7
N-H	C#CC[N]C(N)=O + hydrogen atom, [H]	433.4
N-H	C#CCNC([NH])=O + hydrogen atom, [H]	451.5
C-C	[C]#C + [CH2]NC(N)=O	487.2
C-H	[C]#CCNC(N)=O + hydrogen atom, [H]	557.7

CS(=O)(=O)NCBr

bond	radicals formed	bond dissociation enthalpy (kJ/mol)
C-Br	[CH2]NS(C)(=O)=O + bromine atom, [Br]	280.3
N-S	C[S](=O)=O + [NH]CBr	315.5
C-S	methyl radical, [CH3] + O=[S](=O)NCBr	317.4
C-N	CS([NH])(=O)=O + [CH2]Br	371.6
C-H	CS(=O)(=O)N[CH]Br + hydrogen atom, [H]	406.6
C-H	[CH2]S(=O)(=O)NCBr + hydrogen atom, [H]	434.5
N-H	CS(=O)(=O)[N]CBr + hydrogen atom, [H]	438.5

C=CCNC

bond	radicals formed	bond dissociation enthalpy (kJ/mol)
C-N	allyl radical, [CH2]C=C + C[NH]	283.7
C-H	C=C[CH]NC + hydrogen atom, [H]	323.8
C-N	C=CC[NH] + methyl radical, [CH3]	342.8
C-C	vinyl radical, [CH]=C + [CH2]NC	387.3
C-H	[CH2]NCC=C + hydrogen atom, [H]	387.7
N-H	C=CC[N]C + hydrogen atom, [H]	395.8
C-H	C=[C]CNC + hydrogen atom, [H]	453.2
C-H	[CH]=CCNC + hydrogen atom, [H]	465.1

CN1CCOC(F)C1

bond	radicals formed	bond dissociation enthalpy (kJ/mol)
C-N	methyl radical, [CH3] + FC1C[N]CCO1	337.4
C-H	CN1[CH]C(F)OCC1 + hydrogen atom, [H]	381.2
C-H	[CH2]N1CCOC(F)C1 + hydrogen atom, [H]	390.0
C-H	CN1C[CH]OC(F)C1 + hydrogen atom, [H]	413.7
C-H	CN1CCO[C](F)C1 + hydrogen atom, [H]	423.6
C-F	CN1C[CH]OCC1 + fluorine atom, [F]	492.3

CCc1nnc(S)[nH]1

bond	radicals formed	bond dissociation enthalpy (kJ/mol)
S-H	CCc1nnc([S])[nH]1 + hydrogen atom, [H]	327.7
C-C	methyl radical, [CH3] + [CH2]c1nnc(S)[nH]1	330.3
C-H	C[CH]c1nnc(S)[nH]1 + hydrogen atom, [H]	368.0
N-H	CCC1=NN=C(S)[N]1 + hydrogen atom, [H]	378.7
C-S	CCc1nn[c][nH]1 + sulfanyl radical, [SH]	388.0
C-H	[CH2]Cc1nnc(S)[nH]1 + hydrogen atom, [H]	424.2
C-C	ethyl radical, [CH2]C + Sc1nn[c][nH]1	464.9

O=C=CC=CC1CO1

bond	radicals formed	bond dissociation enthalpy (kJ/mol)
C-H	O=C=CC=C[C]1CO1 + hydrogen atom, [H]	374.5
C-H	O=C=[C]C=CC1CO1 + hydrogen atom, [H]	400.5
C-H	O=C=CC=CC1[CH]O1 + hydrogen atom, [H]	433.6
C-H	O=C=C[C]=CC1CO1 + hydrogen atom, [H]	445.5
C-C	[CH]=C=O + [CH]=CC1CO1	451.8
C-C	[CH]=CC=C=O + [CH]1CO1	454.8
C-H	O=C=CC=[C]C1CO1 + hydrogen atom, [H]	461.8